**Vibrations (computed, isolated molecules, harmonic)**

**OCc1ccc2ccc(C(F)(F)F)cc2n1, C11H8F3NO**

Harmonic vibrations (cm^-1): 20, 64, 83, 115, 117, 195, 196, 271, 281, 340, 359, 405, 409, 449, 460, 493, 534, 552, 584, 612, 616, 640, 695, 728, 784, 790, 799, 809, 860, 930, 960, 980, 990, 997, 1033, 1082, 1112, 1146, 1166, 1178, 1201, 1224, 1233, 1266, 1277, 1290, 1342, 1352, 1394, 1421, 1462, 1482, 1492, 1512, 1557, 1618, 1658, 1682, 3006, 3034, 3182, 3185, 3199, 3208, 3222, 3696
Zero-point energy: 108.7 kcal/mol
Entropy at 298.15 K (vibrations below 60 cm^-1 counted as 60): 474.7 J/(mol K)
Rotational constants (GHz): 1.119, 0.280, 0.233

**Oc1ccc2ccc(-c3ccccc3)nc2c1, C15H11NO**

Harmonic vibrations (cm^-1): 40, 60, 97, 124, 171, 254, 279, 292, 312, 383, 396, 410, 429, 450, 476, 486, 525, 571, 623, 637, 641, 687, 699, 706, 766, 777, 789, 792, 825, 857, 860, 869, 940, 952, 971, 977, 990, 992, 1008, 1017, 1045, 1072, 1103, 1140, 1156, 1173, 1187, 1200, 1224, 1248, 1275, 1307, 1322, 1350, 1352, 1384, 1421, 1460, 1488, 1498, 1535, 1564, 1611, 1632, 1647, 1652, 1674, 3177, 3180, 3180, 3183, 3187, 3196, 3206, 3212, 3214, 3215, 3836
Zero-point energy: 138.2 kcal/mol
Entropy at 298.15 K (vibrations below 60 cm^-1 counted as 60): 465.6 J/(mol K)
Rotational constants (GHz): 1.377, 0.234, 0.202

**Oc1ccc2ccc(Br)cc2n1, C9H6BrNO**

Harmonic vibrations (cm^-1): 86, 125, 156, 249, 271, 306, 337, 418, 466, 473, 487, 543, 604, 610, 638, 692, 758, 783, 787, 812, 854, 901, 942, 970, 983, 992, 1083, 1136, 1160, 1211, 1223, 1271, 1288, 1375, 1383, 1419, 1472, 1490, 1545, 1628, 1645, 1666, 3182, 3187, 3217, 3218, 3225, 3780
Zero-point energy: 81.6 kcal/mol
Entropy at 298.15 K (vibrations below 60 cm^-1 counted as 60): 404.1 J/(mol K)
Rotational constants (GHz): 2.010, 0.316, 0.273